# Computed conformers of CC(=O)CNC(=O)[C@@H](N)[N+](=O)[O-] (gas phase, atoms numbered as in the SMILES, hydrogens last, ±0.4 kJ/mol)

| conformer | shape | energy above the lowest (kJ/mol) |
| --- | --- | --- |
| 1 | C1-C2-C4-N5 -178°; C2-C4-N5-C6 171°; C4-N5-C6-O7 2°; N5-C6-C8-N9 24°; C6-C8-N9-H20 70° | 0.00 |
| 2 | C1-C2-C4-N5 179°; C2-C4-N5-C6 -178°; C4-N5-C6-O7 -1°; N5-C6-C8-N9 27°; C6-C8-N9-H20 70° | 0.01 |
| 3 | C1-C2-C4-N5 -171°; C2-C4-N5-C6 83°; C4-N5-C6-O7 16°; N5-C6-C8-N9 38°; C6-C8-N9-H20 65° | 3.36 |
| 4 | C1-C2-C4-N5 -29°; C2-C4-N5-C6 91°; C4-N5-C6-O7 -2°; N5-C6-C8-N9 23°; C6-C8-N9-H20 74° | 8.61 |
| 5 | C1-C2-C4-N5 30°; C2-C4-N5-C6 -93°; C4-N5-C6-O7 2°; N5-C6-C8-N9 27°; C6-C8-N9-H20 72° | 9.79 |